# Isomers, calculated (isolated molecules, 298.15 K, ±0.5 kcal/mol)

## C6H12O2

isomer,enthalpy above the lowest of these (kcal/mol)
COOCC1CCC1,85.5
CC(C)COCC=O,14.8
CC/C=C/[C@H](O)CO,14.0
OC[C@H]1CC[C@@H](O)C1,0.0

## C12H14OS

isomer,enthalpy above the lowest of these (kcal/mol)
C=C/C=C/CO[C@H](C=C)c1cccs1,15.4
C=C[C@H](OC/C=C/S)c1ccccc1,0.0